## Computed conformers (gas phase, atoms numbered as in the SMILES, hydrogens last, ±0.4 kJ/mol)

### CC(=O)[C@H](O)[C@H](O)Cc1ccc(C#N)cc1

conformer: shape | energy above the lowest (kJ/mol)
- 1: C1-C2-C4-O5 -176°; C2-C4-O5-H21 0°; C2-C4-C6-O7 -177°; C4-C6-O7-H23 -51°; C4-C6-C8-C9 -79°; hydrogen bond O5-H···O3 1.97 Å; hydrogen bond O7-H···O5 2.25 Å | 0.0
- 2: C1-C2-C4-O5 -176°; C2-C4-O5-H21 -1°; C2-C4-C6-O7 -68°; C4-C6-O7-H23 -75°; C4-C6-C8-C9 65°; hydrogen bond O5-H···O3 1.91 Å | 0.7
- 3: C1-C2-C4-O5 -174°; C2-C4-O5-H21 -2°; C2-C4-C6-O7 -66°; C4-C6-O7-H23 -175°; C4-C6-C8-C9 179°; hydrogen bond O5-H···O3 1.92 Å | 3.0
- 4: C1-C2-C4-O5 -172°; C2-C4-O5-H21 -12°; C2-C4-C6-O7 175°; C4-C6-O7-H23 -45°; C4-C6-C8-C9 64°; hydrogen bond O5-H···O3 2.04 Å; hydrogen bond O7-H···O5 2.18 Å | 5.6
- 5: C1-C2-C4-O5 -173°; C2-C4-O5-H21 -4°; C2-C4-C6-O7 -65°; C4-C6-O7-H23 179°; C4-C6-C8-C9 58°; hydrogen bond O5-H···O3 1.92 Å | 6.5

### CC(=O)[C@H](O)[C@@H](O)Cc1ccc(C#N)cc1

- 1: C1-C2-C4-O5 175°; C2-C4-O5-H21 9°; C2-C4-C6-O7 55°; C4-C6-O7-H23 53°; C4-C6-C8-C9 62°; hydrogen bond O5-H···O3 1.96 Å | 0.0
- 2: C1-C2-C4-O5 -173°; C2-C4-O5-H21 -3°; C2-C4-C6-O7 -71°; C4-C6-O7-H23 -173°; C4-C6-C8-C9 174°; hydrogen bond O5-H···O3 1.95 Å | 10.7
- 3: C1-C2-C4-O5 -65°; C2-C4-O5-H21 -82°; C2-C4-C6-O7 65°; C4-C6-O7-H23 -69°; C4-C6-C8-C9 63°; hydrogen bond O5-H···O7 2.25 Å; hydrogen bond O7-H···O3 2.09 Å | 10.9
- 4: C1-C2-C4-O5 6°; C2-C4-O5-H21 -82°; C2-C4-C6-O7 72°; C4-C6-O7-H23 178°; C4-C6-C8-C9 -176°; hydrogen bond O5-H···O7 2.15 Å | 15.9

### CC(=O)[C@H](O)[C@H](O)Cc1ccc(F)cc1

- 1: C1-C2-C4-O5 -175°; C2-C4-O5-H20 -1°; C2-C4-C6-O7 -178°; C4-C6-O7-H22 -50°; C4-C6-C8-C9 -80°; hydrogen bond O5-H···O3 1.96 Å; hydrogen bond O7-H···O5 2.23 Å | 0.0
- 2: C1-C2-C4-O5 -177°; C2-C4-O5-H20 -1°; C2-C4-C6-O7 -68°; C4-C6-O7-H22 -78°; C4-C6-C8-C9 65°; hydrogen bond O5-H···O3 1.91 Å | 0.3
- 3: C1-C2-C4-O5 -174°; C2-C4-O5-H20 -3°; C2-C4-C6-O7 -65°; C4-C6-O7-H22 -170°; C4-C6-C8-C9 179°; hydrogen bond O5-H···O3 1.92 Å | 2.6
- 4: C1-C2-C4-O5 -157°; C2-C4-O5-H20 -16°; C2-C4-C6-O7 -60°; C4-C6-O7-H22 -173°; C4-C6-C8-C9 -179°; hydrogen bond O5-H···O3 1.98 Å | 2.9
- 5: C1-C2-C4-O5 -171°; C2-C4-O5-H20 -6°; C2-C4-C6-O7 -64°; C4-C6-O7-H22 -174°; C4-C6-C8-C9 59°; hydrogen bond O5-H···O3 1.93 Å | 8.2

### CC(=O)C[C@H](O)[C@H](O)C(C)=O

- 1: C1-C2-C4-C5 -166°; C2-C4-C5-O6 -61°; C4-C5-O6-H18 58°; C4-C5-C7-O8 -51°; C5-C7-O8-H20 -121°; hydrogen bond O6-H···O3 1.99 Å; hydrogen bond O8-H···O11 1.92 Å | 0.0
- 2: C1-C2-C4-C5 147°; C2-C4-C5-O6 64°; C4-C5-O6-H18 -49°; C4-C5-C7-O8 -41°; C5-C7-O8-H20 -123°; hydrogen bond O6-H···O3 1.97 Å; hydrogen bond O8-H···O11 1.93 Å | 0.1
- 3: C1-C2-C4-C5 -160°; C2-C4-C5-O6 -160°; C4-C5-O6-H18 -75°; C4-C5-C7-O8 65°; C5-C7-O8-H20 -111°; hydrogen bond O6-H···O8 2.23 Å; hydrogen bond O8-H···O11 2.00 Å | 4.5
- 4: C1-C2-C4-C5 -166°; C2-C4-C5-O6 -59°; C4-C5-O6-H18 57°; C4-C5-C7-O8 64°; C5-C7-O8-H20 48°; hydrogen bond O6-H···O3 1.97 Å; hydrogen bond O8-H···O6 2.19 Å | 5.5
- 5: C1-C2-C4-C5 -169°; C2-C4-C5-O6 -61°; C4-C5-O6-H18 62°; C4-C5-C7-O8 -178°; C5-C7-O8-H20 -39°; hydrogen bond O6-H···O3 2.03 Å; hydrogen bond O8-H···O6 2.18 Å | 6.1